**Conformers (calculated, gas phase, atoms numbered as in the SMILES, hydrogens last, from a machine-learned potential, ±0.4 kJ/mol)**

CSCOC[Si@@](C[Si](C)(C)C)(c1nonc1NNC(=O)O)[C@H](C)O:

conformer,shape,ΔE (kJ/mol)
1,C1-S2-C3-O4 -71°; S2-C3-O4-C5 -177°; C3-O4-C5-Si6 167°; O4-C5-Si6-C7 171°; C5-Si6-C7-Si8 -41°; hydrogen bond N17-H···O4 2.01 Å; hydrogen bond O24-H···O4 2.10 Å,0.00
2,C1-S2-C3-O4 100°; S2-C3-O4-C5 -64°; C3-O4-C5-Si6 178°; O4-C5-Si6-C7 60°; C5-Si6-C7-Si8 74°; hydrogen bond N17-H···O24 1.94 Å,6.00
3,C1-S2-C3-O4 -78°; S2-C3-O4-C5 166°; C3-O4-C5-Si6 176°; O4-C5-Si6-C7 -64°; C5-Si6-C7-Si8 -11°; hydrogen bond O24-H···N13 2.12 Å,7.70
4,C1-S2-C3-O4 65°; S2-C3-O4-C5 72°; C3-O4-C5-Si6 180°; O4-C5-Si6-C7 163°; C5-Si6-C7-Si8 53°; hydrogen bond N18-H···O24 1.91 Å,12.34
5,C1-S2-C3-O4 -67°; S2-C3-O4-C5 -149°; C3-O4-C5-Si6 -90°; O4-C5-Si6-C7 -63°; C5-Si6-C7-Si8 43°; hydrogen bond N17-H···O24 1.99 Å,22.46

C=C(/C=C/c1ccc(Cl)cc1)Cc1ccccc1:

conformer,shape,ΔE (kJ/mol)
1,C1-C2-C3-C4 -180°; C3-C4-C5-C6 -169°; C1-C2-C12-C13 113°; C2-C12-C13-C14 -43°,0.00
2,C1-C2-C3-C4 -179°; C3-C4-C5-C6 16°; C1-C2-C12-C13 114°; C2-C12-C13-C14 141°,0.03
3,C1-C2-C3-C4 -179°; C3-C4-C5-C6 16°; C1-C2-C12-C13 112°; C2-C12-C13-C14 145°,0.03
4,C1-C2-C3-C4 179°; C3-C4-C5-C6 -17°; C1-C2-C12-C13 112°; C2-C12-C13-C14 136°,0.95
5,C1-C2-C3-C4 -179°; C3-C4-C5-C6 13°; C1-C2-C12-C13 0°; C2-C12-C13-C14 -85°,1.35

C=C(/C=C\c1ccc(Cl)cc1)Cc1ccccc1:

conformer,shape,ΔE (kJ/mol)
1,C1-C2-C3-C4 176°; C3-C4-C5-C6 122°; C1-C2-C12-C13 120°; C2-C12-C13-C14 155°,0.00
2,C1-C2-C3-C4 54°; C3-C4-C5-C6 -138°; C1-C2-C12-C13 -106°; C2-C12-C13-C14 89°,3.51

CO[C@@H]1CCC[C@@H](S(C)(=O)=O)O1:

conformer,shape,ΔE (kJ/mol)
1,C1-O2-C3-C4 -176°; C6-C7-S8-C9 72°; O2 on C3 axial; S8 on C7 equatorial,0.00
2,C1-O2-C3-C4 -172°; C6-C7-S8-C9 175°; O2 on C3 axial; S8 on C7 equatorial,0.03
3,C1-O2-C3-C4 -76°; C6-C7-S8-C9 175°; O2 on C3 axial; S8 on C7 equatorial,13.76
4,C1-O2-C3-C4 -170°; C6-C7-S8-C9 -178°,14.37
5,C1-O2-C3-C4 -169°; C6-C7-S8-C9 177°,15.48

CS(=O)(=O)[C@@H]1CC[C@@H]2CN[C@@H]2C1:

conformer,shape,ΔE (kJ/mol)
1,C1-S2-C5-C6 -59°,0.00
2,C1-S2-C5-C6 71°,0.72
3,C1-S2-C5-C6 -58°; hydrogen bond N10-H···O4 2.15 Å,0.75
4,C1-S2-C5-C6 -173°,1.92
5,C1-S2-C5-C6 64°,3.20

CS(=O)(=O)[C@@H]1CC[C@H]2CN[C@@H]2C1:

conformer,shape,ΔE (kJ/mol)
1,C1-S2-C5-C6 68°; S2 on C5 equatorial; C9 on C8 equatorial; N10 on C11 equatorial,0.00
2,C1-S2-C5-C6 -176°; S2 on C5 equatorial; C9 on C8 equatorial; N10 on C11 equatorial,0.42
3,C1-S2-C5-C6 -60°; S2 on C5 equatorial; C9 on C8 equatorial; N10 on C11 equatorial,0.93
4,C1-S2-C5-C6 -173°; S2 on C5 equatorial; C9 on C8 equatorial; N10 on C11 equatorial,11.85
5,C1-S2-C5-C6 -61°; S2 on C5 equatorial; C9 on C8 equatorial; N10 on C11 equatorial,12.62